Conformers (computed, isolated molecules, atoms numbered as in the SMILES, hydrogens last, machine-learned potential, ±0.4 kJ/mol):

O=C(C[C@H]1CO1)NCCc1ccccc1:

conformer	shape	ΔE (kJ/mol)
1	O1-C2-C3-C4 140°; C2-C3-C4-C5 -25°; O1-C2-N7-C8 -4°; C2-N7-C8-C9 -64°; N7-C8-C9-C10 -49°; hydrogen bond N7-H···O6 1.99 Å	0.0
2	O1-C2-C3-C4 69°; C2-C3-C4-C5 -28°; O1-C2-N7-C8 -9°; C2-N7-C8-C9 -86°; N7-C8-C9-C10 -64°	2.4
3	O1-C2-C3-C4 -141°; C2-C3-C4-C5 -141°; O1-C2-N7-C8 -6°; C2-N7-C8-C9 -75°; N7-C8-C9-C10 -59°; hydrogen bond N7-H···O6 2.13 Å	2.6
4	O1-C2-C3-C4 -127°; C2-C3-C4-C5 -142°; O1-C2-N7-C8 4°; C2-N7-C8-C9 78°; N7-C8-C9-C10 -178°; hydrogen bond N7-H···O6 2.14 Å	4.7
5	O1-C2-C3-C4 -40°; C2-C3-C4-C5 90°; O1-C2-N7-C8 7°; C2-N7-C8-C9 77°; N7-C8-C9-C10 57°	10.8

O=C(C[C@H]1CO1)NCOC(F)(F)F:

conformer	shape	ΔE (kJ/mol)
1	O1-C2-C3-C4 -135°; C2-C3-C4-C5 -139°; O1-C2-N7-C8 -7°; C2-N7-C8-O9 -103°; N7-C8-O9-C10 80°; hydrogen bond N7-H···O6 2.08 Å	0.0
2	O1-C2-C3-C4 -128°; C2-C3-C4-C5 -141°; O1-C2-N7-C8 9°; C2-N7-C8-O9 87°; N7-C8-O9-C10 -179°; hydrogen bond N7-H···O6 2.09 Å	0.9
3	O1-C2-C3-C4 -135°; C2-C3-C4-C5 -140°; O1-C2-N7-C8 -6°; C2-N7-C8-O9 -91°; N7-C8-O9-C10 175°; hydrogen bond N7-H···O6 2.10 Å	1.3
4	O1-C2-C3-C4 -92°; C2-C3-C4-C5 -150°; O1-C2-N7-C8 -174°; C2-N7-C8-O9 79°; N7-C8-O9-C10 -163°	10.5

O=C(C[C@H]1CO1)NCc1ccccc1:

conformer	shape	ΔE (kJ/mol)
1	O1-C2-C3-C4 119°; C2-C3-C4-C5 -16°; O1-C2-N7-C8 -13°; C2-N7-C8-C9 -82°; N7-C8-C9-C10 -90°; hydrogen bond N7-H···O6 2.11 Å	0.0
2	O1-C2-C3-C4 -140°; C2-C3-C4-C5 -141°; O1-C2-N7-C8 -6°; C2-N7-C8-C9 -89°; N7-C8-C9-C10 -101°; hydrogen bond N7-H···O6 2.11 Å	3.4
3	O1-C2-C3-C4 -128°; C2-C3-C4-C5 -141°; O1-C2-N7-C8 3°; C2-N7-C8-C9 120°; N7-C8-C9-C10 -37°; hydrogen bond N7-H···O6 2.14 Å	6.0
4	O1-C2-C3-C4 -128°; C2-C3-C4-C5 -141°; O1-C2-N7-C8 2°; C2-N7-C8-C9 -156°; N7-C8-C9-C10 86°; hydrogen bond N7-H···O6 2.14 Å	7.4

O=C(CCCO)NC[C@H]1CO1:

conformer	shape	ΔE (kJ/mol)
1	O1-C2-C3-C4 72°; C2-C3-C4-C5 -70°; C3-C4-C5-O6 75°; C4-C5-O6-H18 -63°; O1-C2-N7-C8 -8°; hydrogen bond O6-H···O1 1.87 Å	0.0
2	O1-C2-C3-C4 25°; C2-C3-C4-C5 74°; C3-C4-C5-O6 -52°; C4-C5-O6-H18 -38°; O1-C2-N7-C8 -7°; hydrogen bond O6-H···O1 2.13 Å	0.8
3	O1-C2-C3-C4 79°; C2-C3-C4-C5 -68°; C3-C4-C5-O6 73°; C4-C5-O6-H18 -66°; O1-C2-N7-C8 -5°; hydrogen bond O6-H···O1 1.90 Å	3.5
4	O1-C2-C3-C4 35°; C2-C3-C4-C5 66°; C3-C4-C5-O6 58°; C4-C5-O6-H18 68°; O1-C2-N7-C8 -4°	8.0
5	O1-C2-C3-C4 -84°; C2-C3-C4-C5 -58°; C3-C4-C5-O6 -51°; C4-C5-O6-H18 -166°; O1-C2-N7-C8 7°	8.2

O=C(CCCO)NCCCl:

conformer	shape	ΔE (kJ/mol)
1	O1-C2-C3-C4 -80°; C2-C3-C4-C5 49°; C3-C4-C5-O6 48°; C4-C5-O6-H17 -77°; O1-C2-N7-C8 7°; hydrogen bond O6-H···O1 2.04 Å	0.0
2	O1-C2-C3-C4 -36°; C2-C3-C4-C5 -70°; C3-C4-C5-O6 55°; C4-C5-O6-H17 40°; O1-C2-N7-C8 12°; hydrogen bond O6-H···O1 2.22 Å	2.0
3	O1-C2-C3-C4 -79°; C2-C3-C4-C5 48°; C3-C4-C5-O6 49°; C4-C5-O6-H17 -78°; O1-C2-N7-C8 1°; hydrogen bond O6-H···O1 2.03 Å	6.5
4	O1-C2-C3-C4 -90°; C2-C3-C4-C5 -58°; C3-C4-C5-O6 -49°; C4-C5-O6-H17 -69°; O1-C2-N7-C8 -1°	7.8
5	O1-C2-C3-C4 117°; C2-C3-C4-C5 108°; C3-C4-C5-O6 -60°; C4-C5-O6-H17 178°; O1-C2-N7-C8 -8°; hydrogen bond N7-H···O6 1.97 Å	8.5

O=C(CCCO)NCCc1ccccc1:

conformer	shape	ΔE (kJ/mol)
1	O1-C2-C3-C4 85°; C2-C3-C4-C5 -63°; C3-C4-C5-O6 72°; C4-C5-O6-H22 -72°; O1-C2-N7-C8 -8°; hydrogen bond O6-H···O1 1.94 Å	0.0
2	O1-C2-C3-C4 79°; C2-C3-C4-C5 -48°; C3-C4-C5-O6 -49°; C4-C5-O6-H22 79°; O1-C2-N7-C8 -7°; hydrogen bond O6-H···O1 2.02 Å	4.0
3	O1-C2-C3-C4 -80°; C2-C3-C4-C5 -57°; C3-C4-C5-O6 -52°; C4-C5-O6-H22 -170°; O1-C2-N7-C8 6°	12.9
4	O1-C2-C3-C4 -93°; C2-C3-C4-C5 -58°; C3-C4-C5-O6 -48°; C4-C5-O6-H22 -65°; O1-C2-N7-C8 -1°	13.5
5	O1-C2-C3-C4 -113°; C2-C3-C4-C5 -105°; C3-C4-C5-O6 59°; C4-C5-O6-H22 175°; O1-C2-N7-C8 7°; hydrogen bond N7-H···O6 1.95 Å	14.4